# Enthalpies of isomers, computed (isolated molecules, 298.15 K)

## C5H6N2 (±0.007 eV)

isomer: ΔH relative to the lowest isomer listed (eV)
- C=C/C=N\CC#N: 0.130
- C=C/C=N/CC#N: 0.000

## C6H9FOS (±0.018 eV)

- O=C1CC[C@@H](F)C[C@@H]1S: 0.000
- CSCC(=O)/C=C/CF: 0.996

## C5H12O2Si (±0.016 eV)

- C=C(C)[SiH2]OCCO: 0.879
- CCO[SiH2]CC(C)=O: 0.000
- CC(=O)CCOC[SiH3]: 1.978
- C=CC[SiH2]OCCO: 0.884
- C=C[SiH2]OCCOC: 1.452

## C5H8N2O5 (±0.02 eV)

- CO/C(CC(=O)O)=N/C[N+](=O)[O-]: 0.000
- O=C(CCCO)O/N=C/[N+](=O)[O-]: 2.033

## C13H22N4OS (±0.013 eV)

- c1noc(CN[C@@H]2C[C@@H]3CCCCS[C@H]3CCN2)n1: 0.019
- c1noc(CN[C@@H]2C[C@H]3CCCCS[C@H]3CCN2)n1: 0.087
- c1noc(CN[C@@H]2C[C@@H]3CCCCS[C@@H]3CCN2)n1: 0.000
- c1noc(CN[C@@H]2C[C@H]3CCCCS[C@@H]3CCN2)n1: 0.011

## C10H14N2O2 (±0.03 eV)

- COC(=O)c1ccc(C)c(NN)c1C: 1.555
- CN(C)/C(COc1ccccc1)=N/O: 3.226
- CC(C)(C)c1nccc(CC(=O)O)n1: 0.000